Calculated positions (Å) and forces (eV/Å, ±0.009), distorted molecules. Atoms in the order of the SMILES, hydrogens last

# C=C[C@H](CC)S/C=C\[S@](C)=O

Energy above the relaxed shape: 0.442 eV

| atom | x (Å) | y (Å) | z (Å) | Fx (eV/Å) | Fy (eV/Å) | Fz (eV/Å) |
| --- | --- | --- | --- | --- | --- | --- |
| C1 | -2.786 | 0.543 | -0.623 | -1.640 | -0.136 | 1.683 |
| C2 | -1.547 | 0.916 | -0.912 | -1.566 | -1.094 | -2.667 |
| C3 | -0.558 | 1.232 | 0.045 | 2.798 | 0.271 | 1.421 |
| C4 | 0.169 | 2.538 | -0.263 | -2.079 | 1.362 | 2.453 |
| C5 | -0.842 | 3.732 | -0.104 | 0.318 | -1.059 | 0.555 |
| S6 | 0.825 | -0.040 | 0.028 | -0.211 | 0.741 | -0.229 |
| C7 | -0.064 | -1.440 | 0.460 | 0.932 | -0.985 | 0.533 |
| C8 | 0.518 | -2.556 | 0.933 | 0.653 | 0.540 | -0.088 |
| S9 | 2.276 | -2.658 | 1.328 | -0.488 | -1.240 | 0.035 |
| C10 | 2.768 | -3.378 | -0.268 | -0.260 | 1.065 | -0.462 |
| O11 | 2.401 | -3.798 | 2.298 | -0.056 | 0.832 | -0.384 |
| H12 | -3.170 | 0.539 | 0.451 | 0.666 | -0.032 | -1.490 |
| H13 | -3.533 | 0.268 | -1.372 | 0.441 | 0.154 | 0.161 |
| H14 | -1.286 | 0.878 | -1.994 | 0.176 | 0.248 | 0.911 |
| H15 | -0.918 | 1.203 | 1.077 | -0.145 | 0.211 | -0.227 |
| H16 | 0.979 | 2.703 | 0.439 | 0.223 | -0.149 | 0.029 |
| H17 | 0.532 | 2.551 | -1.228 | 0.912 | -0.210 | -2.125 |
| H18 | -1.707 | 3.587 | -0.743 | 0.079 | 0.196 | -0.353 |
| H19 | -1.255 | 3.736 | 0.914 | 0.273 | 0.041 | -0.109 |
| H20 | -0.355 | 4.682 | -0.276 | -0.035 | 0.147 | -0.192 |
| H21 | -1.108 | -1.421 | 0.290 | -0.957 | 0.042 | -0.227 |
| H22 | 0.006 | -3.476 | 1.134 | -0.296 | -0.261 | 0.121 |
| H23 | 2.204 | -4.288 | -0.441 | 0.119 | -0.201 | 0.214 |
| H24 | 2.509 | -2.654 | -1.072 | 0.281 | -0.324 | 0.487 |
| H25 | 3.846 | -3.527 | -0.222 | -0.137 | -0.161 | -0.051 |

# Cc1ccc(C(=O)CC2CC2)cc1

Energy above the relaxed shape: 2.861 eV

| atom | x (Å) | y (Å) | z (Å) | Fx (eV/Å) | Fy (eV/Å) | Fz (eV/Å) |
| --- | --- | --- | --- | --- | --- | --- |
| C1 | 0.176 | 4.665 | 1.232 | -0.416 | -0.170 | -0.305 |
| C2 | 0.229 | 3.184 | 0.986 | 5.507 | 1.997 | 4.092 |
| C3 | 1.244 | 2.404 | 1.546 | 1.357 | 0.375 | 0.981 |
| C4 | 1.280 | 1.033 | 1.351 | 0.114 | -0.164 | 0.045 |
| C5 | 0.302 | 0.403 | 0.581 | 0.365 | -1.558 | -0.011 |
| C6 | 0.383 | -1.077 | 0.398 | 0.219 | -0.113 | 0.133 |
| O7 | 1.247 | -1.722 | 0.959 | -0.026 | -0.048 | -0.024 |
| C8 | -0.644 | -1.752 | -0.491 | -0.005 | 0.016 | 0.001 |
| C9 | -0.393 | -3.221 | -0.659 | -0.008 | 0.017 | 0.030 |
| C10 | 0.501 | -3.681 | -1.769 | 0.031 | -0.023 | -0.005 |
| C11 | -0.982 | -3.928 | -1.844 | -0.018 | -0.041 | -0.003 |
| C12 | -0.710 | 1.176 | 0.012 | 1.281 | -7.232 | -0.313 |
| C13 | -0.506 | 2.374 | 0.350 | -10.886 | 8.424 | -6.068 |
| H14 | -0.379 | 4.881 | 2.146 | -0.008 | -0.060 | -0.024 |
| H15 | -0.321 | 5.182 | 0.414 | -0.043 | -0.048 | -0.031 |
| H16 | 1.175 | 5.080 | 1.346 | 0.012 | -0.125 | -0.016 |
| H17 | 2.013 | 2.881 | 2.140 | 0.153 | -0.113 | 0.092 |
| H18 | 2.062 | 0.426 | 1.784 | -0.030 | 0.033 | -0.013 |
| H19 | -0.641 | -1.257 | -1.466 | -0.003 | 0.012 | -0.025 |
| H20 | -1.634 | -1.567 | -0.063 | -0.011 | -0.008 | 0.014 |
| H21 | -0.331 | -3.781 | 0.262 | 0.001 | 0.001 | -0.004 |
| H22 | 0.918 | -2.923 | -2.416 | -0.005 | 0.000 | -0.004 |
| H23 | 1.149 | -4.525 | -1.584 | -0.014 | 0.021 | 0.000 |
| H24 | -1.332 | -4.940 | -1.709 | 0.004 | 0.022 | -0.005 |
| H25 | -1.557 | -3.342 | -2.546 | 0.003 | 0.013 | -0.007 |
| H26 | -1.480 | 0.714 | -0.590 | -0.056 | 0.580 | 0.054 |
| H27 | -1.534 | 3.138 | -0.232 | 2.483 | -1.811 | 1.417 |

# CC(C)(C)/C=C\OCc1ccccc1

Energy above the relaxed shape: 1.414 eV

| atom | x (Å) | y (Å) | z (Å) | Fx (eV/Å) | Fy (eV/Å) | Fz (eV/Å) |
| --- | --- | --- | --- | --- | --- | --- |
| C1 | 3.765 | -0.904 | -0.572 | 0.005 | -0.019 | 0.013 |
| C2 | 2.489 | -0.732 | 0.249 | -0.007 | 0.014 | 0.015 |
| C3 | 2.630 | -1.504 | 1.564 | 0.003 | -0.013 | 0.006 |
| C4 | 2.292 | 0.756 | 0.553 | 0.027 | 0.003 | -0.004 |
| C5 | 1.324 | -1.273 | -0.552 | 0.054 | 0.000 | -0.021 |
| C6 | 0.037 | -1.261 | -0.205 | -0.037 | 0.014 | 0.044 |
| O7 | -0.408 | -0.753 | 0.983 | 0.028 | -0.040 | 0.002 |
| C8 | -1.822 | -0.669 | 1.076 | 0.111 | 0.050 | -0.021 |
| C9 | -2.416 | 0.364 | 0.153 | 0.564 | -0.572 | 0.596 |
| C10 | -1.708 | 1.520 | -0.168 | 0.065 | 0.006 | 0.021 |
| C11 | -2.276 | 2.483 | -0.993 | 0.656 | 0.769 | -0.130 |
| C12 | -3.559 | 2.301 | -1.502 | 3.594 | 3.622 | -0.310 |
| C13 | -4.069 | 1.178 | -1.108 | -10.947 | -1.760 | -4.309 |
| C14 | -3.694 | 0.181 | -0.369 | 3.108 | -2.519 | 2.955 |
| H15 | 3.699 | -0.357 | -1.513 | 0.001 | 0.006 | -0.010 |
| H16 | 3.939 | -1.957 | -0.802 | 0.001 | 0.011 | 0.000 |
| H17 | 4.628 | -0.530 | -0.019 | -0.007 | -0.002 | -0.007 |
| H18 | 1.731 | -1.405 | 2.169 | 0.001 | 0.003 | -0.003 |
| H19 | 3.479 | -1.123 | 2.135 | -0.001 | 0.005 | -0.002 |
| H20 | 2.799 | -2.564 | 1.370 | -0.002 | -0.003 | 0.000 |
| H21 | 3.161 | 1.146 | 1.089 | -0.020 | -0.009 | -0.010 |
| H22 | 2.175 | 1.325 | -0.370 | 0.005 | 0.005 | -0.005 |
| H23 | 1.410 | 0.912 | 1.170 | -0.011 | 0.001 | 0.015 |
| H24 | 1.540 | -1.733 | -1.508 | -0.008 | 0.001 | 0.003 |
| H25 | -0.730 | -1.670 | -0.853 | -0.008 | -0.005 | -0.009 |
| H26 | -2.020 | -0.411 | 2.115 | -0.018 | -0.001 | 0.023 |
| H27 | -2.269 | -1.648 | 0.879 | 0.004 | 0.007 | -0.002 |
| H28 | -0.707 | 1.654 | 0.218 | -0.013 | -0.002 | -0.006 |
| H29 | -1.718 | 3.375 | -1.241 | 0.126 | 0.008 | 0.055 |
| H30 | -3.998 | 3.051 | -2.144 | -0.248 | -0.323 | 0.064 |
| H31 | -5.260 | 0.995 | -1.589 | 3.177 | 0.484 | 1.285 |
| H32 | -4.243 | -0.722 | -0.135 | -0.204 | 0.262 | -0.248 |